Geometry and vibrations (computed, isolated molecules, Å, at the energy minimum)

NC[C@H]1NCC[C@H]2SC[C@@H](C(=O)O)[C@@H]12, C9H16N2O2S

30
NC[C@H]1NCC[C@H]2SC[C@@H](C(=O)O)[C@@H]12
N 1.3830 -2.2843 2.0893
C 0.8259 -0.9510 1.8693
C 0.9255 -0.6071 0.3927
N 0.1516 -1.5748 -0.3771
C 0.3523 -1.4088 -1.8178
C -0.2017 -0.0545 -2.2365
C 0.4700 1.0661 -1.4456
S -0.3741 2.6679 -1.6629
C -0.9009 2.7877 0.0799
C -0.8460 1.3697 0.6433
C -2.2043 0.6731 0.4296
O -3.2193 1.3179 0.5085
O -2.2444 -0.6438 0.2746
C 0.4722 0.8144 0.0683
H 2.3937 -2.2522 2.0911
H 1.0984 -2.6504 2.9865
H -0.2247 -0.9739 2.1603
H 1.3160 -0.1627 2.4511
H 1.9882 -0.6682 0.1043
H 0.4155 -2.5024 -0.0642
H 1.4182 -1.4774 -2.0742
H -0.1712 -2.2102 -2.3360
H -1.2782 -0.0352 -2.0675
H -0.0429 0.1066 -3.3028
H 1.5014 1.1709 -1.7876
H -0.2196 3.4426 0.6196
H -1.9089 3.1870 0.1191
H -0.7602 1.4302 1.7328
H -1.3522 -1.0503 0.0592
H 1.2367 1.4732 0.4925

Vibrational wavenumbers, cm⁻¹: 55, 89, 98, 132, 148, 201, 242, 252, 290, 304, 325, 337, 363, 386, 465, 490, 527, 552, 574, 626, 702, 738, 770, 781, 818, 839, 855, 881, 912, 925, 961, 983, 1000, 1022, 1051, 1068, 1086, 1088, 1102, 1118, 1146, 1175, 1185, 1200, 1215, 1229, 1236, 1278, 1285, 1290, 1296, 1330, 1338, 1353, 1366, 1379, 1390, 1403, 1418, 1436, 1475, 1488, 1495, 1500, 1509, 1511, 1662, 1797, 2915, 2943, 2978, 3001, 3019, 3034, 3050, 3062, 3073, 3089, 3100, 3112, 3159, 3509, 3515, 3602
Zero-point energy: 162.6 kcal/mol
Entropy at 298.15 K (vibrations below 60 cm^-1 counted as 60): 464.6 J/(mol K)
Rotational constants (GHz): 0.869, 0.525, 0.453

NC[C@H]1NCC[C@@H]2SC[C@H](C(=O)O)[C@@H]12, C9H16N2O2S

30
NC[C@H]1NCC[C@@H]2SC[C@H](C(=O)O)[C@@H]12
N -0.0782 0.3043 2.7479
C -0.8843 -0.3460 1.7011
C 0.0231 -0.9683 0.6334
N -0.6101 -2.1766 0.0912
C -1.7165 -1.9071 -0.8267
C -1.3623 -0.9585 -1.9745
C -0.7958 0.3112 -1.3694
S -0.2165 1.5454 -2.5665
C 1.1611 2.0985 -1.4988
C 1.0465 1.3531 -0.1671
C 2.4141 1.1966 0.4897
O 3.4460 1.2237 -0.1282
O 2.3995 0.9922 1.8075
C 0.4159 -0.0062 -0.5024
H -0.6566 0.9184 3.3059
H 0.2811 -0.3999 3.3822
H -1.5208 -1.1376 2.1002
H -1.5347 0.4152 1.2722
H 0.9305 -1.3027 1.1429
H 0.0941 -2.7159 -0.3976
H -2.0696 -2.8626 -1.2119
H -2.5387 -1.4784 -0.2472
H -2.2459 -0.7505 -2.5802
H -0.6122 -1.4143 -2.6257
H -1.5718 0.7795 -0.7580
H 2.1065 1.8502 -1.9717
H 1.1064 3.1754 -1.3618
H 0.3831 1.8963 0.5109
H 1.4716 0.9035 2.1402
H 1.1343 -0.5389 -1.1375

Vibrational wavenumbers, cm⁻¹: 64, 82, 89, 115, 140, 197, 215, 254, 284, 317, 321, 340, 376, 406, 413, 436, 494, 533, 560, 650, 677, 746, 762, 774, 817, 833, 875, 906, 921, 934, 961, 984, 998, 1002, 1031, 1049, 1066, 1090, 1092, 1130, 1139, 1155, 1180, 1196, 1203, 1217, 1244, 1265, 1276, 1291, 1319, 1330, 1347, 1362, 1367, 1380, 1384, 1394, 1402, 1432, 1480, 1489, 1498, 1505, 1507, 1520, 1659, 1819, 3003, 3026, 3030, 3036, 3042, 3045, 3050, 3087, 3088, 3098, 3102, 3148, 3235, 3493, 3515, 3577
Zero-point energy: 162.8 kcal/mol
Entropy at 298.15 K (vibrations below 60 cm^-1 counted as 60): 470.0 J/(mol K)
Rotational constants (GHz): 0.717, 0.617, 0.394

NC[C@H]1NCN[C@@H]2CC[C@H]12, C7H15N3

25
NC[C@H]1NCN[C@@H]2CC[C@H]12
N 1.3746 -2.8679 -0.2725
C 1.6206 -1.4428 -0.4487
C 0.3927 -0.6536 -0.0423
N 0.1554 -0.8233 1.3948
C -1.0443 -0.1175 1.7888
N -0.8999 1.3194 1.5801
C -0.5766 1.6776 0.2185
C -1.4974 1.4117 -1.0066
C -0.2130 1.0872 -1.8065
C 0.5041 0.8122 -0.4635
H 1.0513 -3.0231 0.6742
H 2.2255 -3.3986 -0.3943
H 1.8351 -1.2448 -1.5007
H 2.4739 -1.0627 0.1319
H -0.4686 -1.1096 -0.5400
H 0.9361 -0.4179 1.9037
H -1.2388 -0.2860 2.8465
H -1.8711 -0.5583 1.2168
H -1.7131 1.8221 1.9106
H -0.2697 2.7240 0.2015
H -2.1145 0.5253 -0.8675
H -2.1235 2.2322 -1.3500
H -0.2546 0.2635 -2.5174
H 0.1824 1.9709 -2.3040
H 1.5333 1.1600 -0.3535

Vibrational wavenumbers, cm⁻¹: 99, 132, 189, 208, 265, 279, 323, 394, 413, 479, 492, 526, 614, 646, 763, 788, 817, 866, 903, 914, 933, 944, 965, 986, 1013, 1040, 1058, 1094, 1121, 1131, 1166, 1180, 1188, 1211, 1222, 1241, 1251, 1261, 1270, 1288, 1305, 1339, 1348, 1379, 1397, 1424, 1442, 1474, 1484, 1488, 1508, 1519, 1522, 1648, 2952, 2979, 3030, 3050, 3059, 3062, 3066, 3071, 3094, 3115, 3131, 3472, 3504, 3530, 3594
Zero-point energy: 143.9 kcal/mol
Entropy at 298.15 K (vibrations below 60 cm^-1 counted as 60): 387.6 J/(mol K)
Rotational constants (GHz): 2.062, 1.125, 0.827